Calculated vibrations (isolated molecules, harmonic)

CO[C@]12NCC[C@@H]1NC[C@@H]2C#Cc1cc(CN)ccn1, C15H20N4O:

Vibrational wavenumbers, cm⁻¹: 7, 25, 30, 41, 80, 105, 119, 142, 158, 170, 171, 207, 229, 247, 264, 272, 293, 338, 352, 373, 401, 456, 476, 492, 520, 563, 570, 593, 626, 638, 657, 699, 735, 758, 762, 818, 839, 856, 859, 872, 889, 910, 925, 933, 953, 989, 995, 1001, 1005, 1016, 1035, 1071, 1087, 1091, 1106, 1113, 1121, 1158, 1180, 1181, 1185, 1200, 1202, 1213, 1237, 1248, 1254, 1273, 1281, 1304, 1308, 1313, 1327, 1337, 1342, 1371, 1382, 1406, 1409, 1439, 1451, 1478, 1485, 1499, 1503, 1504, 1506, 1510, 1515, 1532, 1602, 1645, 1662, 2296, 3000, 3005, 3036, 3036, 3060, 3064, 3073, 3084, 3088, 3089, 3132, 3138, 3143, 3173, 3188, 3216, 3508, 3508, 3565, 3597
Zero-point energy: 9.267 eV
Entropy at 298.15 K (vibrations below 60 cm^-1 counted as 60): 585.6 J/(mol K)
Rotational constants (GHz): 0.998, 0.128, 0.121

Fc1ccc2c(Br)c[nH]c2c1, C8H5BrFN:

Vibrational wavenumbers, cm⁻¹: 94, 124, 191, 252, 310, 324, 372, 413, 438, 481, 499, 598, 622, 626, 753, 766, 794, 815, 819, 847, 960, 967, 1000, 1102, 1130, 1168, 1222, 1265, 1325, 1341, 1368, 1423, 1490, 1543, 1566, 1633, 1678, 3200, 3215, 3220, 3276, 3692
Zero-point energy: 3.033 eV
Entropy at 298.15 K (vibrations below 60 cm^-1 counted as 60): 393.0 J/(mol K)
Rotational constants (GHz): 2.082, 0.417, 0.347

C[C@H]1CCC(=O)[C@H](C(C)(C)C)C1, C11H20O:

Vibrational wavenumbers, cm⁻¹: 55, 90, 117, 184, 203, 211, 232, 238, 258, 267, 298, 323, 345, 368, 388, 402, 430, 452, 491, 585, 602, 720, 748, 796, 808, 866, 913, 934, 949, 953, 962, 971, 988, 1012, 1041, 1044, 1061, 1080, 1104, 1134, 1159, 1183, 1222, 1241, 1256, 1279, 1289, 1322, 1338, 1345, 1367, 1377, 1390, 1395, 1399, 1404, 1419, 1428, 1481, 1486, 1491, 1495, 1500, 1502, 1511, 1512, 1513, 1520, 1533, 1766, 2998, 3023, 3024, 3026, 3032, 3035, 3036, 3044, 3045, 3080, 3090, 3091, 3097, 3100, 3109, 3111, 3114, 3120, 3142, 3144
Zero-point energy: 7.948 eV
Entropy at 298.15 K (vibrations below 60 cm^-1 counted as 60): 459.6 J/(mol K)
Rotational constants (GHz): 1.387, 0.732, 0.585